**Calculated conformers (isolated molecules, atoms numbered as in the SMILES, hydrogens last, from a machine-learned potential, ±0.4 kJ/mol)**

NC(=O)[C@H]1O[C@@H]1[C@@H]1CO1

| conformer | shape | energy above the lowest (kJ/mol) |
| --- | --- | --- |
| 1 | H10-N1-C2-O3 -168°; N1-C2-C4-O5 -7°; O5-C6-C7-C8 26° | 0.0 |
| 2 | H10-N1-C2-O3 -6°; N1-C2-C4-O5 -10°; O5-C6-C7-C8 -101° | 9.4 |
| 3 | H10-N1-C2-O3 4°; N1-C2-C4-O5 140°; O5-C6-C7-C8 24° | 12.7 |

NC(=O)[C@H]1O[C@H]1CCl

| conformer | shape | energy above the lowest (kJ/mol) |
| --- | --- | --- |
| 1 | H9-N1-C2-O3 -172°; N1-C2-C4-O5 2°; O5-C6-C7-Cl8 -78° | 0.0 |
| 2 | H9-N1-C2-O3 -168°; N1-C2-C4-O5 -1°; O5-C6-C7-Cl8 167° | 2.3 |
| 3 | H9-N1-C2-O3 -172°; N1-C2-C4-O5 161°; O5-C6-C7-Cl8 159° | 10.6 |
| 4 | H9-N1-C2-O3 171°; N1-C2-C4-O5 154°; O5-C6-C7-Cl8 -87° | 15.5 |

NC(=O)[C@H]1O[C@@H]1CCl

| conformer | shape | energy above the lowest (kJ/mol) |
| --- | --- | --- |
| 1 | H9-N1-C2-O3 -6°; N1-C2-C4-O5 -8°; O5-C6-C7-Cl8 82° | 0.0 |
| 2 | H9-N1-C2-O3 -169°; N1-C2-C4-O5 -6°; O5-C6-C7-Cl8 -47° | 3.6 |
| 3 | H9-N1-C2-O3 6°; N1-C2-C4-O5 -118°; O5-C6-C7-Cl8 -160° | 25.7 |

NC(=O)[C@H]1O[C@@H]1O

| conformer | shape | energy above the lowest (kJ/mol) |
| --- | --- | --- |
| 1 | H8-N1-C2-O3 -8°; N1-C2-C4-O5 -9°; O5-C6-O7-H12 90° | 0.0 |
| 2 | H8-N1-C2-O3 4°; N1-C2-C4-O5 147°; O5-C6-O7-H12 -31° | 13.8 |